Calculated bond dissociation enthalpies (isolated molecules, 298.15 K, some bonds left out, from a machine-learned potential, ±0.5 kcal/mol):

**C#CCOC(=O)C(O)S**

{"bond": "C-H", "radicals_formed": "[C]#CCOC(=O)C(O)S + hydrogen atom, [H]", "bond_dissociation_enthalpy_kcal_per_mol": 134.6}
{"bond": "C-C", "radicals_formed": "[C]#C + [CH2]OC(=O)C(O)S", "bond_dissociation_enthalpy_kcal_per_mol": 121.3}
{"bond": "O-H", "radicals_formed": "C#CCOC(=O)C([O])S + hydrogen atom, [H]", "bond_dissociation_enthalpy_kcal_per_mol": 106.8}
{"bond": "C-O", "radicals_formed": "C#CC[O] + O=[C]C(O)S", "bond_dissociation_enthalpy_kcal_per_mol": 100.9}
{"bond": "S-H", "radicals_formed": "C#CCOC(=O)C(O)[S] + hydrogen atom, [H]", "bond_dissociation_enthalpy_kcal_per_mol": 88.5}
{"bond": "C-H", "radicals_formed": "C#C[CH]OC(=O)C(O)S + hydrogen atom, [H]", "bond_dissociation_enthalpy_kcal_per_mol": 88.1}
{"bond": "C-C", "radicals_formed": "C#CCO[C]=O + O[CH]S", "bond_dissociation_enthalpy_kcal_per_mol": 85.4}
{"bond": "C-H", "radicals_formed": "C#CCOC(=O)[C](O)S + hydrogen atom, [H]", "bond_dissociation_enthalpy_kcal_per_mol": 81.3}
{"bond": "C-O", "radicals_formed": "C#CCOC(=O)[CH]S + hydroxyl radical, [OH]", "bond_dissociation_enthalpy_kcal_per_mol": 79.8}
{"bond": "C-S", "radicals_formed": "C#CCOC(=O)[CH]O + sulfanyl radical, [SH]", "bond_dissociation_enthalpy_kcal_per_mol": 58.8}

**OC1CCNCS1**

{"bond": "O-H", "radicals_formed": "[O]C1CCNCS1 + hydrogen atom, [H]", "bond_dissociation_enthalpy_kcal_per_mol": 100.1}
{"bond": "C-H", "radicals_formed": "OC1[CH]CNCS1 + hydrogen atom, [H]", "bond_dissociation_enthalpy_kcal_per_mol": 99.2}
{"bond": "C-H", "radicals_formed": "OC1C[CH]NCS1 + hydrogen atom, [H]", "bond_dissociation_enthalpy_kcal_per_mol": 96.0}
{"bond": "N-H", "radicals_formed": "OC1CC[N]CS1 + hydrogen atom, [H]", "bond_dissociation_enthalpy_kcal_per_mol": 93.2}
{"bond": "C-H", "radicals_formed": "O[C]1CCNCS1 + hydrogen atom, [H]", "bond_dissociation_enthalpy_kcal_per_mol": 89.5}
{"bond": "C-H", "radicals_formed": "OC1CCN[CH]S1 + hydrogen atom, [H]", "bond_dissociation_enthalpy_kcal_per_mol": 88.8}
{"bond": "C-O", "radicals_formed": "hydroxyl radical, [OH] + [CH]1CCNCS1", "bond_dissociation_enthalpy_kcal_per_mol": 88.4}

**CP(C)c1ccc[nH]1**

{"bond": "C-H", "radicals_formed": "CP(C)c1cc[c][nH]1 + hydrogen atom, [H]", "bond_dissociation_enthalpy_kcal_per_mol": 119.5}
{"bond": "C-H", "radicals_formed": "CP(C)c1[c]cc[nH]1 + hydrogen atom, [H]", "bond_dissociation_enthalpy_kcal_per_mol": 118.7}
{"bond": "C-H", "radicals_formed": "CP(C)c1c[c]c[nH]1 + hydrogen atom, [H]", "bond_dissociation_enthalpy_kcal_per_mol": 118.7}
{"bond": "C-H", "radicals_formed": "[CH2]P(C)c1ccc[nH]1 + hydrogen atom, [H]", "bond_dissociation_enthalpy_kcal_per_mol": 96.9}
{"bond": "C-P", "radicals_formed": "C[P]C + [c]1ccc[nH]1", "bond_dissociation_enthalpy_kcal_per_mol": 94.7}
{"bond": "N-H", "radicals_formed": "CP(C)C1=CC=C[N]1 + hydrogen atom, [H]", "bond_dissociation_enthalpy_kcal_per_mol": 92.1}
{"bond": "C-P", "radicals_formed": "methyl radical, [CH3] + C[P]c1ccc[nH]1", "bond_dissociation_enthalpy_kcal_per_mol": 68.7}

**NCC1CC(CO)CO1**

{"bond": "O-H", "radicals_formed": "NCC1CC(C[O])CO1 + hydrogen atom, [H]", "bond_dissociation_enthalpy_kcal_per_mol": 106.3}
{"bond": "N-H", "radicals_formed": "[NH]CC1CC(CO)CO1 + hydrogen atom, [H]", "bond_dissociation_enthalpy_kcal_per_mol": 102.4}
{"bond": "C-H", "radicals_formed": "NCC1C[C](CO)CO1 + hydrogen atom, [H]", "bond_dissociation_enthalpy_kcal_per_mol": 97.8}
{"bond": "C-H", "radicals_formed": "NCC1[CH]C(CO)CO1 + hydrogen atom, [H]", "bond_dissociation_enthalpy_kcal_per_mol": 97.5}
{"bond": "C-O", "radicals_formed": "[CH2]C1COC(CN)C1 + hydroxyl radical, [OH]", "bond_dissociation_enthalpy_kcal_per_mol": 96.6}
{"bond": "C-H", "radicals_formed": "NCC1CC(CO)[CH]O1 + hydrogen atom, [H]", "bond_dissociation_enthalpy_kcal_per_mol": 96.0}
{"bond": "C-H", "radicals_formed": "N[CH]C1CC(CO)CO1 + hydrogen atom, [H]", "bond_dissociation_enthalpy_kcal_per_mol": 94.6}
{"bond": "C-H", "radicals_formed": "NCC1CC([CH]O)CO1 + hydrogen atom, [H]", "bond_dissociation_enthalpy_kcal_per_mol": 93.6}
{"bond": "C-H", "radicals_formed": "NC[C]1CC(CO)CO1 + hydrogen atom, [H]", "bond_dissociation_enthalpy_kcal_per_mol": 93.4}
{"bond": "C-N", "radicals_formed": "amino radical, [NH2] + [CH2]C1CC(CO)CO1", "bond_dissociation_enthalpy_kcal_per_mol": 89.5}
{"bond": "C-C", "radicals_formed": "NCC1C[CH]CO1 + [CH2]O", "bond_dissociation_enthalpy_kcal_per_mol": 87.5}
{"bond": "C-C", "radicals_formed": "[CH2]N + OCC1C[CH]OC1", "bond_dissociation_enthalpy_kcal_per_mol": 81.9}

**CC1C=C1**

{"bond": "C-H", "radicals_formed": "CC1[C]=C1 + hydrogen atom, [H]", "bond_dissociation_enthalpy_kcal_per_mol": 107.4}
{"bond": "C-H", "radicals_formed": "C[C]1C=C1 + hydrogen atom, [H]", "bond_dissociation_enthalpy_kcal_per_mol": 99.0}
{"bond": "C-H", "radicals_formed": "[CH2]C1C=C1 + hydrogen atom, [H]", "bond_dissociation_enthalpy_kcal_per_mol": 96.9}
{"bond": "C-C", "radicals_formed": "methyl radical, [CH3] + [CH]1C=C1", "bond_dissociation_enthalpy_kcal_per_mol": 90.2}

**NNC1CCNCN1**

{"bond": "C-H", "radicals_formed": "NNC1[CH]CNCN1 + hydrogen atom, [H]", "bond_dissociation_enthalpy_kcal_per_mol": 101.5}
{"bond": "N-H", "radicals_formed": "NNC1CC[N]CN1 + hydrogen atom, [H]", "bond_dissociation_enthalpy_kcal_per_mol": 96.5}
{"bond": "N-H", "radicals_formed": "NNC1CCNC[N]1 + hydrogen atom, [H]", "bond_dissociation_enthalpy_kcal_per_mol": 96.1}
{"bond": "C-H", "radicals_formed": "NNC1C[CH]NCN1 + hydrogen atom, [H]", "bond_dissociation_enthalpy_kcal_per_mol": 91.9}
{"bond": "C-H", "radicals_formed": "NN[C]1CCNCN1 + hydrogen atom, [H]", "bond_dissociation_enthalpy_kcal_per_mol": 91.6}
{"bond": "C-H", "radicals_formed": "NNC1CCN[CH]N1 + hydrogen atom, [H]", "bond_dissociation_enthalpy_kcal_per_mol": 91.4}
{"bond": "N-H", "radicals_formed": "[NH]NC1CCNCN1 + hydrogen atom, [H]", "bond_dissociation_enthalpy_kcal_per_mol": 82.6}
{"bond": "N-H", "radicals_formed": "N[N]C1CCNCN1 + hydrogen atom, [H]", "bond_dissociation_enthalpy_kcal_per_mol": 79.7}
{"bond": "N-N", "radicals_formed": "amino radical, [NH2] + [NH]C1CCNCN1", "bond_dissociation_enthalpy_kcal_per_mol": 66.6}
{"bond": "C-N", "radicals_formed": "[NH]N + [CH]1CCNCN1", "bond_dissociation_enthalpy_kcal_per_mol": 65.0}